Calculated isomers (isolated molecules, 298.15 K)

C7H11F3O2 (±0.02 eV)

| isomer | enthalpy above the lowest of these (eV) |
| --- | --- |
| OO[C@H]1CCC[C@H](C(F)(F)F)C1 | 2.833 |
| CO[C@](O)(CC(F)(F)F)C1CC1 | 1.706 |
| O[C@@H](CC1CC1)[C@@H](O)C(F)(F)F | 1.609 |
| CC(C)/C=C\OCOC(F)(F)F | 1.564 |
| O[C@H]1CCOC[C@H](C(F)(F)F)C1 | 1.069 |
| CO[C@H]1CCC[C@H](C(F)(F)F)O1 | 1.004 |
| OC[C@H]1CCC[C@@H](C(F)(F)F)O1 | 0.833 |
| CC(C)CC(=O)COC(F)(F)F | 0.780 |
| O[C@@H]1CC[C@@H](OC(F)(F)F)CC1 | 0.407 |
| COC(=O)[C@H](C)CCC(F)(F)F | 0.184 |
| CC(=O)OCC(C)(C)C(F)(F)F | 0.050 |
| CC(=O)OC(C)(C)CC(F)(F)F | 0.000 |

C13H17F2N3O2 (±0.013 eV)

| isomer | enthalpy above the lowest of these (eV) |
| --- | --- |
| O=C(C[C@H]1CC[C@H](C(F)F)C[C@@H]2C[C@H]2C1)c1nnno1 | 0.116 |
| O=C(C[C@H]1CC[C@H](C(F)F)C[C@H]2C[C@H]2C1)c1nnno1 | 0.012 |
| O=C(C[C@H]1CC[C@H](C(F)F)C[C@@H]2C[C@@H]2C1)c1nnno1 | 0.000 |

C6H9NO3S (±0.009 eV)

| isomer | enthalpy above the lowest of these (eV) |
| --- | --- |
| C=CCC(=O)/N=C/S(C)(=O)=O | 0.023 |
| C=CCC(=O)/N=C\S(C)(=O)=O | 0.000 |